Calculated isomers (gas phase, 298.15 K, ±0.012 eV)

**C10H11BO5**

isomer: ΔH relative to the lowest isomer listed (eV)
- O=C(/C=C/B(O)O)OCOc1ccccc1: 0.000
- O=C(/C=C\B(O)O)OCOc1ccccc1: 0.033

**C5H8O**

- C/C=C/C=C/O: 0.567
- C=CC[C@H]1CO1: 1.451
- C=CC(O)C=C: 0.978
- C/C=C/C(C)=O: 0.000
- CC(C)C=C=O: 0.350
- C/C=C/CC=O: 0.401

**C11H16F6N2O3**

- COC[C@H]([C@@H]1CN[C@H]2OCNC[C@]21OC(F)(F)F)C(F)(F)F: 0.050
- COC[C@H]([C@H]1CN[C@@H]2OCNC[C@@]21OC(F)(F)F)C(F)(F)F: 0.000
- COC[C@H]([C@H]1CN[C@@H]2OCNC[C@]21OC(F)(F)F)C(F)(F)F: 0.126
- COC[C@H]([C@H]1CN[C@H]2OCNC[C@@]21OC(F)(F)F)C(F)(F)F: 0.257

**C12H17NO**

- CC(C)(C)CO/C=C/c1ccncc1: 0.000
- CC(C)(C)CO/C=C\c1ccncc1: 0.010